# Enthalpies of homolysis, calculated (isolated molecules, 298.15 K, some bonds left out, from a machine-learned potential, ±0.5 kcal/mol)

## COC(=O)c1c[nH]cn1

| bond | radicals formed | enthalpy of homolysis (kcal/mol) |
| --- | --- | --- |
| C-H | COC(=O)c1[c][nH]cn1 + hydrogen atom, [H] | 121.7 |
| C-H | COC(=O)c1c[nH][c]n1 + hydrogen atom, [H] | 117.0 |
| C-C | CO[C]=O + [c]1c[nH]cn1 | 112.0 |
| C-O | methoxy radical, C[O] + O=[C]c1c[nH]cn1 | 100.1 |
| C-H | [CH2]OC(=O)c1c[nH]cn1 + hydrogen atom, [H] | 98.9 |
| N-H | COC(=O)C1=C[N]C=N1 + hydrogen atom, [H] | 98.7 |
| C-O | methyl radical, [CH3] + [O]C(=O)c1c[nH]cn1 | 87.6 |

## C=CC1COC(O)C1

| bond | radicals formed | enthalpy of homolysis (kcal/mol) |
| --- | --- | --- |
| C-H | [CH]=CC1COC(O)C1 + hydrogen atom, [H] | 111.5 |
| C-H | C=[C]C1COC(O)C1 + hydrogen atom, [H] | 108.4 |
| O-H | C=CC1COC([O])C1 + hydrogen atom, [H] | 106.1 |
| C-H | C=CC1[CH]C(O)OC1 + hydrogen atom, [H] | 100.2 |
| C-C | vinyl radical, [CH]=C + OC1C[CH]CO1 | 99.0 |
| C-O | C=CC1C[CH]OC1 + hydroxyl radical, [OH] | 98.8 |
| C-H | C=CC1CO[C](O)C1 + hydrogen atom, [H] | 96.1 |
| C-H | C=CC1[CH]OC(O)C1 + hydrogen atom, [H] | 94.8 |
| C-H | C=C[C]1COC(O)C1 + hydrogen atom, [H] | 83.4 |

## CN(C)CC(N=O)c1ccc(N)cc1

| bond | radicals formed | enthalpy of homolysis (kcal/mol) |
| --- | --- | --- |
| C-H | CN(C)CC(N=O)c1c[c]c(N)cc1 + hydrogen atom, [H] | 113.3 |
| C-H | CN(C)CC(N=O)c1[c]cc(N)cc1 + hydrogen atom, [H] | 112.8 |
| C-N | CN(C)CC(N=O)c1cc[c]cc1 + amino radical, [NH2] | 104.6 |
| C-H | [CH2]N(C)CC(N=O)c1ccc(N)cc1 + hydrogen atom, [H] | 92.1 |
| N-H | CN(C)CC(N=O)c1ccc([NH])cc1 + hydrogen atom, [H] | 91.2 |
| C-H | CN(C)[CH]C(N=O)c1ccc(N)cc1 + hydrogen atom, [H] | 89.8 |
| C-N | methyl radical, [CH3] + C[N]CC(N=O)c1ccc(N)cc1 | 78.3 |
| C-C | CN(C)C[CH]N=O + Nc1cc[c]cc1 | 74.2 |
| C-H | CN(C)C[C](N=O)c1ccc(N)cc1 + hydrogen atom, [H] | 64.6 |
| C-C | [CH2]N(C)C + Nc1ccc([CH]N=O)cc1 | 46.4 |
| C-N | CN(C)C[CH]c1ccc(N)cc1 + [N]=O | 27.7 |

## C=CC(C)OC(C)=N

| bond | radicals formed | enthalpy of homolysis (kcal/mol) |
| --- | --- | --- |
| C-H | [CH]=CC(C)OC(C)=N + hydrogen atom, [H] | 111.0 |
| C-H | C=[C]C(C)OC(C)=N + hydrogen atom, [H] | 109.4 |
| C-H | [CH2]C(C=C)OC(C)=N + hydrogen atom, [H] | 102.9 |
| C-C | vinyl radical, [CH]=C + C[CH]OC(C)=N | 98.4 |
| C-O | C=CC(C)[O] + C[C]=N | 98.4 |
| N-H | C=CC(C)OC(C)=[N] + hydrogen atom, [H] | 98.1 |
| C-H | [CH2]C(=N)OC(C)C=C + hydrogen atom, [H] | 96.3 |
| C-C | C=CC(C)O[C]=N + methyl radical, [CH3] | 94.6 |
| C-H | C=C[C](C)OC(C)=N + hydrogen atom, [H] | 84.4 |
| C-C | C=C[CH]OC(C)=N + methyl radical, [CH3] | 74.4 |
| C-O | C=C[CH]C + CC(=N)[O] | 65.5 |

## O=C1OCCC1S

| bond | radicals formed | enthalpy of homolysis (kcal/mol) |
| --- | --- | --- |
| C-H | O=C1OC[CH]C1S + hydrogen atom, [H] | 98.9 |
| C-H | O=C1O[CH]CC1S + hydrogen atom, [H] | 97.9 |
| S-H | O=C1OCCC1[S] + hydrogen atom, [H] | 88.6 |
| C-H | O=C1OCC[C]1S + hydrogen atom, [H] | 84.1 |
| C-S | O=C1[CH]CCO1 + sulfanyl radical, [SH] | 68.6 |

## C=NC(=O)CP(C)C

| bond | radicals formed | enthalpy of homolysis (kcal/mol) |
| --- | --- | --- |
| C-H | [CH]=NC(=O)CP(C)C + hydrogen atom, [H] | 98.3 |
| C-H | [CH2]P(C)CC(=O)N=C + hydrogen atom, [H] | 97.7 |
| C-H | C=NC(=O)[CH]P(C)C + hydrogen atom, [H] | 89.4 |
| C-P | C=NC(=O)C[P]C + methyl radical, [CH3] | 74.7 |
| C-N | C=[N] + CP(C)C[C]=O | 73.8 |
| C-P | [CH2]C(=O)N=C + C[P]C | 69.4 |
| C-C | C=N[C]=O + [CH2]P(C)C | 66.8 |